# Computed conformers (isolated molecules, atoms numbered as in the SMILES, hydrogens last, machine-learned potential, ±0.4 kJ/mol)

## O=[N+]([O-])Nc1ccc(C2CC2)cc1

conformer: shape | energy above the lowest (kJ/mol)
- 1: O1-N2-N4-C5 -28°; N2-N4-C5-C6 69°; C7-C8-C9-C10 36° | 0.0
- 2: O1-N2-N4-C5 154°; N2-N4-C5-C6 -117°; C7-C8-C9-C10 47° | 4.2
- 3: O1-N2-N4-C5 29°; N2-N4-C5-C6 117°; C7-C8-C9-C10 44° | 4.3
- 4: O1-N2-N4-C5 154°; N2-N4-C5-C6 66°; C7-C8-C9-C10 127° | 4.3

## O=[N+]([O-])c1ccc(-c2ccc(CCO)cc2)cc1

- 1: O1-N2-C4-C5 -2°; C6-C7-C8-C9 37°; C10-C11-C12-C13 83°; C11-C12-C13-O14 62°; C12-C13-O14-H27 -61° | 0.0
- 2: O1-N2-C4-C5 -2°; C6-C7-C8-C9 -143°; C10-C11-C12-C13 90°; C11-C12-C13-O14 180°; C12-C13-O14-H27 -179° | 4.0
- 3: O1-N2-C4-C5 1°; C6-C7-C8-C9 -38°; C10-C11-C12-C13 81°; C11-C12-C13-O14 -67°; C12-C13-O14-H27 174° | 4.3
- 4: O1-N2-C4-C5 0°; C6-C7-C8-C9 141°; C10-C11-C12-C13 89°; C11-C12-C13-O14 -64°; C12-C13-O14-H27 -70° | 7.3

## O=[N+]([O-])c1ccc(-c2ccc(CO)cc2)cc1

- 1: O1-N2-C4-C5 179°; C6-C7-C8-C9 38°; C10-C11-C12-O13 40°; C11-C12-O13-H24 60° | 0.0
- 2: O1-N2-C4-C5 -180°; C6-C7-C8-C9 143°; C10-C11-C12-O13 16°; C11-C12-O13-H24 -175° | 2.5

## O=[N+]([O-])c1ccc(B(O)O)cc1

- 1: O1-N2-C4-C5 -178°; C6-C7-B8-O9 1°; C7-B8-O9-H15 -180°; C7-B8-O10-H16 0° | 0.0
- 2: O1-N2-C4-C5 179°; C6-C7-B8-O9 1°; C7-B8-O9-H15 -180°; C7-B8-O10-H16 -180° | 5.3
- 3: O1-N2-C4-C5 179°; C6-C7-B8-O9 1°; C7-B8-O9-H15 0°; C7-B8-O10-H16 0° | 15.6

18
O=[N+]([O-])c1ccc(B(O)O)cc1 conformer 1, 0.0 kJ/mol
O -2.0291 2.1675 -2.6979
N -1.2404 2.4691 -1.8146
O -0.8798 3.6079 -1.5592
C -0.6838 1.3796 -0.9986
C 0.1885 1.6941 0.0314
C 0.7066 0.6564 0.7939
C 0.3669 -0.6776 0.5368
B 0.9863 -1.8155 1.4238
O 1.8190 -1.4454 2.4312
O 0.7435 -3.1455 1.2451
C -0.5173 -0.9426 -0.5144
C -1.0525 0.0766 -1.2904
H 0.4437 2.7249 0.2188
H 1.3878 0.8777 1.6029
H 2.1516 -2.2015 2.9194
H 0.1527 -3.3480 0.5209
H -0.8079 -1.9596 -0.7476
H -1.7356 -0.1182 -2.1015

18
O=[N+]([O-])c1ccc(B(O)O)cc1 conformer 2, 5.3 kJ/mol
O 2.0458 -0.2772 -3.5199
N 1.4621 -1.0984 -2.8283
O 1.3710 -2.2892 -3.0881
C 0.8234 -0.6190 -1.5935
C 0.1303 -1.5260 -0.8072
C -0.4677 -1.0623 0.3566
C -0.3774 0.2830 0.7311
B -1.0564 0.7939 2.0441
O -1.7110 -0.1210 2.8160
O -0.9524 2.1229 2.3348
C 0.3322 1.1629 -0.0939
C 0.9386 0.7221 -1.2621
H 0.0709 -2.5593 -1.1094
H -1.0123 -1.7517 0.9861
H -2.1180 0.2230 3.6113
H -1.3759 2.4044 3.1458
H 0.4079 2.2045 0.1848
H 1.4888 1.3873 -1.9083

18
O=[N+]([O-])c1ccc(B(O)O)cc1 conformer 3, 15.6 kJ/mol
O -0.3751 3.8880 -0.5976
N 0.5507 3.1031 -0.7332
O 1.6689 3.3997 -1.1250
C 0.3001 1.6933 -0.3998
C 1.3232 0.7754 -0.5669
C 1.0709 -0.5518 -0.2490
C -0.1737 -0.9768 0.2318
B -0.4426 -2.4950 0.5879
O 0.5084 -3.4571 0.4657
O -1.6422 -2.9417 1.0418
C -1.1706 -0.0050 0.3818
C -0.9504 1.3296 0.0705
H 2.2817 1.1034 -0.9362
H 1.8781 -1.2598 -0.3860
H 1.3534 -3.1416 0.1516
H -2.3112 -2.2651 1.1265
H -2.1514 -0.2763 0.7506
H -1.7182 2.0778 0.1854

## OCCc1ccc(-c2ccccc2)cc1

- 1: H16-O1-C2-C3 58°; O1-C2-C3-C4 -61°; C2-C3-C4-C5 -82°; C6-C7-C8-C9 -39° | 0.0
- 2: H16-O1-C2-C3 -180°; O1-C2-C3-C4 -180°; C2-C3-C4-C5 83°; C6-C7-C8-C9 -39° | 5.0
- 3: H16-O1-C2-C3 65°; O1-C2-C3-C4 177°; C2-C3-C4-C5 97°; C6-C7-C8-C9 39° | 5.5
- 4: H16-O1-C2-C3 -171°; O1-C2-C3-C4 68°; C2-C3-C4-C5 -83°; C6-C7-C8-C9 142° | 6.4
- 5: H16-O1-C2-C3 -68°; O1-C2-C3-C4 -73°; C2-C3-C4-C5 56°; C6-C7-C8-C9 -39° | 10.5

## OCCc1ccc(CO)cc1

- 1: H12-O1-C2-C3 -60°; O1-C2-C3-C4 62°; C2-C3-C4-C5 86°; C6-C7-C8-O9 50°; C7-C8-O9-H21 56° | 0.0
- 2: H12-O1-C2-C3 57°; O1-C2-C3-C4 -62°; C2-C3-C4-C5 97°; C6-C7-C8-O9 -133°; C7-C8-O9-H21 56° | 0.1
- 3: H12-O1-C2-C3 -58°; O1-C2-C3-C4 62°; C2-C3-C4-C5 -96°; C6-C7-C8-O9 149°; C7-C8-O9-H21 172° | 3.9
- 4: H12-O1-C2-C3 -180°; O1-C2-C3-C4 -180°; C2-C3-C4-C5 92°; C6-C7-C8-O9 49°; C7-C8-O9-H21 55° | 4.8
- 5: H12-O1-C2-C3 63°; O1-C2-C3-C4 177°; C2-C3-C4-C5 -84°; C6-C7-C8-O9 52°; C7-C8-O9-H21 55° | 5.4